# Reaction energies, computed (gas phase, 298.15 K, ±0.7 kcal/mol)

reaction: reaction enthalpy (kcal/mol)
N#Cc1cc(S)cc(Br)n1 + O[N+](=O)[O-] ⇌ N#Cc1nc(Br)cc(S)c1[N+](=O)[O-] + O: -19.0
N#Cc1cc(S)cc(Br)n1 + Cl ⇌ N#Cc1cc(S)cc(Cl)n1 + Br: 0.6
N#Cc1cc(S)cc(Br)n1 + C ⇌ C#N + Cc1cc(S)cc(Br)n1: 2.4
N#Cc1cc(S)cc(Br)n1 + O ⇌ NC(=O)c1cc(S)cc(Br)n1: -26.1
N#Cc1cc(S)cc(Br)n1 + ClCl ⇌ N#Cc1cc(S)c(Cl)c(Br)n1 + Cl: -26.3
N#Cc1cc(S)cc(Br)n1 + ClCl ⇌ N#Cc1nc(Br)cc(S)c1Cl + Cl: -26.4
N#Cc1cc(S)cc(Br)n1 + O[N+](=O)[O-] ⇌ N#Cc1cc(S)c([N+](=O)[O-])c(Br)n1 + O: -19.2
COC(=O)c1cc(-c2ccccc2)on1 + ClCl ⇌ O=C(OCCl)c1cc(-c2ccccc2)on1 + Cl: -27.5
COC(=O)c1cc(-c2ccccc2)on1 + O[N+](=O)[O-] ⇌ COC(=O)c1noc(-c2ccccc2)c1[N+](=O)[O-] + O: -18.0
COC(=O)c1cc(-c2ccccc2)on1 + O ⇌ CO + O=C(O)c1cc(-c2ccccc2)on1: 4.9
COC(=O)c1cc(-c2ccccc2)on1 + ClCl ⇌ COC(=O)c1cc(-c2cccc(Cl)c2)on1 + Cl: -28.8
COC(=O)c1cc(-c2ccccc2)on1 + O[N+](=O)[O-] ⇌ COC(=O)c1cc(-c2cccc([N+](=O)[O-])c2)on1 + O: -29.2
COC(=O)c1cc(-c2ccccc2)on1 + ClCl ⇌ COC(=O)c1cc(-c2ccc(Cl)cc2)on1 + Cl: -29.0
CCc1cccc(CCC(=O)O)c1 ⇌ CCc1cccc(CC)c1 + O=C=O: -6.1
CCc1cccc(CCC(=O)O)c1 + ClCl ⇌ CCc1cccc(C(Cl)CC(=O)O)c1 + Cl: -28.9
CCc1cccc(CCC(=O)O)c1 + ClCl ⇌ CCc1cc(CCC(=O)O)ccc1Cl + Cl: -30.1
CCc1cccc(CCC(=O)O)c1 + O[N+](=O)[O-] ⇌ CCc1ccc([N+](=O)[O-])c(CCC(=O)O)c1 + O: -28.8
CCc1cccc(CCC(=O)O)c1 + C ⇌ CCC(=O)O + CCc1cccc(C)c1: 2.9
CCc1cccc(CCC(=O)O)c1 + ClCl ⇌ O=C(O)CCc1cccc(CCCl)c1 + Cl: -28.5
CCc1cccc(CCC(=O)O)c1 + CO ⇌ CCc1cccc(CCC(=O)OC)c1 + O: -5.1
CCc1cccc(CCC(=O)O)c1 + O[N+](=O)[O-] ⇌ CCc1cccc(CCC(=O)O)c1[N+](=O)[O-] + O: -27.9
COCC(OC)OC + C ⇌ COC + COC(C)OC: 3.3
COCC(OC)OC + ClCl ⇌ COCC(Cl)(OC)OC + Cl: -35.0
COCC(OC)OC + ClCl ⇌ COC(COCCl)OC + Cl: -32.3
COCC(OC)OC + C ⇌ CCOC + COCOC: 4.4
COC1Cc2conc21 + ClCl ⇌ COC1(Cl)Cc2conc21 + Cl: -32.2
COC1Cc2conc21 + ClCl ⇌ COC1c2nocc2C1Cl + Cl: -27.8
COC1Cc2conc21 + O[N+](=O)[O-] ⇌ COC1Cc2c1noc2[N+](=O)[O-] + O: -21.0
COC1Cc2conc21 + ClCl ⇌ COC1Cc2c1noc2Cl + Cl: -25.9
CC(=O)Oc1nc(C(F)(F)F)cs1 + O ⇌ CC(=O)O + Oc1nc(C(F)(F)F)cs1: -6.9
CC(=O)Oc1nc(C(F)(F)F)cs1 + ClCl ⇌ O=C(CCl)Oc1nc(C(F)(F)F)cs1 + Cl: -21.7
CC(=O)Oc1nc(C(F)(F)F)cs1 + ClCl ⇌ CC(=O)Oc1nc(C(F)(F)F)c(Cl)s1 + Cl: -21.1
CC(=O)Oc1nc(C(F)(F)F)cs1 + O[N+](=O)[O-] ⇌ CC(=O)Oc1nc(C(F)(F)F)c([N+](=O)[O-])s1 + O: -16.8
CC(=O)Oc1nc(C(F)(F)F)cs1 + C ⇌ CC + O=COc1nc(C(F)(F)F)cs1: 10.7
OCOCCc1ccccc1 ⇌ O=COCCc1ccccc1 + [H][H]: 2.9
OCOCCc1ccccc1 + ClCl ⇌ OC(Cl)OCCc1ccccc1 + Cl: -33.6
OCOCCc1ccccc1 + ClCl ⇌ OCOCCc1ccc(Cl)cc1 + Cl: -29.6
OCOCCc1ccccc1 + O[N+](=O)[O-] ⇌ O=[N+]([O-])c1ccccc1CCOCO + O: -28.8
OCOCCc1ccccc1 + ClCl ⇌ OCOCC(Cl)c1ccccc1 + Cl: -28.8
OCOCCc1ccccc1 + O[N+](=O)[O-] ⇌ O=[N+]([O-])c1ccc(CCOCO)cc1 + O: -31.1
OCOCCc1ccccc1 + C ⇌ CCOCO + Cc1ccccc1: 2.6
OCOCCc1ccccc1 + C ⇌ CCc1ccccc1 + COCO: 5.6
O=C(CCl)OCS + ClCl ⇌ O=C(CCl)OC(S)Cl + Cl: -24.8
O=C(CCl)OCS + O ⇌ O=C(O)CCl + OCS: 3.3
O=C(CCl)OCS + C ⇌ CC(=O)OCS + CCl: -1.5
O=C(CCl)OCS + C ⇌ CCCl + O=COCS: 4.2
O=C(CCl)OCS + O ⇌ O=C(CO)OCS + Cl: 1.1
O=C(CCl)OCS + ClCl ⇌ O=C(OCS)C(Cl)Cl + Cl: -23.2
OCC1CCN(C2CC2)C1 + ClCl ⇌ OCC1(Cl)CCN(C2CC2)C1 + Cl: -31.9
OCC1CCN(C2CC2)C1 + ClCl ⇌ OCC1CN(C2CC2)CC1Cl + Cl: -28.0
OCC1CCN(C2CC2)C1 + C ⇌ CC1CCN(C2CC2)C1 + CO: 8.3
OCC1CCN(C2CC2)C1 ⇌ O=CC1CCN(C2CC2)C1 + [H][H]: 19.0
OCC1CCN(C2CC2)C1 ⇌ C=C1CCN(C2CC2)C1 + O: 9.5
OCC1CCN(C2CC2)C1 + [H][H] ⇌ CC(C)N1CCC(CO)C1: -37.3
OCC1CCN(C2CC2)C1 + [H][H] ⇌ CCCN1CCC(CO)C1: -32.6
NCCNC(=O)OCS + O ⇌ NCCN + O=C(O)OCS: 10.4
NCCNC(=O)OCS + C ⇌ CCN + CNC(=O)OCS: 6.2
NCCNC(=O)OCS + ClCl ⇌ NCCNC(=O)OC(S)Cl + Cl: -25.9
NCCNC(=O)OCS + ClCl ⇌ NCC(Cl)NC(=O)OCS + Cl: -31.0
NCCNC(=O)OCS + O ⇌ NCCNC(=O)O + OCS: 3.1
NCCNC(=O)OCS + C ⇌ CCNC(=O)OCS + CN: 5.9
FC(F)(F)c1ccc2cc[nH]c2c1 + C ⇌ Cc1ccc2cc[nH]c2c1 + FC(F)F: 6.7
FC(F)(F)c1ccc2cc[nH]c2c1 + ClCl ⇌ FC(F)(F)c1cc(Cl)c2cc[nH]c2c1 + Cl: -29.5
FC(F)(F)c1ccc2cc[nH]c2c1 + O[N+](=O)[O-] ⇌ O=[N+]([O-])c1cc2ccc(C(F)(F)F)cc2[nH]1 + O: -28.5
FC(F)(F)c1ccc2cc[nH]c2c1 + ClCl ⇌ FC(F)(F)c1ccc2c(Cl)c[nH]c2c1 + Cl: -26.8
FC(F)(F)c1ccc2cc[nH]c2c1 + O[N+](=O)[O-] ⇌ O=[N+]([O-])c1cc(C(F)(F)F)cc2[nH]ccc12 + O: -29.5
ON1CCN(Cl)CC1 + ClCl ⇌ ON1CCN(Cl)CC1Cl + Cl: -31.5
ON1CCN(Cl)CC1 + ClCl ⇌ ON1CCN(Cl)C(Cl)C1 + Cl: -28.4